**Computed conformers (isolated molecules, atoms numbered as in the SMILES, hydrogens last, machine-learned potential, ±0.1 kcal/mol)**

C[Si](C)(C)[C@@H]1C(=O)NC(=O)[C@H]1S(C)(=O)=O

| conformer | shape | energy above the lowest (kcal/mol) |
| --- | --- | --- |
| 1 | C1-Si2-C5-C6 54°; C9-C11-S12-C13 -66° | 0.00 |
| 2 | C1-Si2-C5-C6 172°; C9-C11-S12-C13 44° | 3.56 |
| 3 | C1-Si2-C5-C6 176°; C9-C11-S12-C13 -178° | 5.22 |

CC#C[C@@H]1CCC=C[C@@H]1B(O)O

| conformer | shape | energy above the lowest (kcal/mol) |
| --- | --- | --- |
| 1 | C8-C9-B10-O11 -144°; C9-B10-O11-H24 -4°; C9-B10-O12-H25 177° | 0.00 |
| 2 | C8-C9-B10-O11 -107°; C9-B10-O11-H24 4°; C9-B10-O12-H25 -177° | 0.50 |
| 3 | C8-C9-B10-O11 -177°; C9-B10-O11-H24 8°; C9-B10-O12-H25 -5° | 1.63 |